Bond dissociation enthalpy by substituent (computed, isolated molecules, 298.15 K, machine-learned potential, ±1.9 kJ/mol)

{"substituent": "tert-butyl", "molecule": "COc1ccc(C(C)(C)C)o1", "product": "COc1[c]cc(C(C)(C)C)o1 + [H]", "bond_dissociation_enthalpy_kj_per_mol": 504.6}
{"substituent": "cyclopropyl", "molecule": "COc1ccc(C2CC2)o1", "product": "COc1[c]cc(C2CC2)o1 + [H]", "bond_dissociation_enthalpy_kj_per_mol": 504.6}
{"substituent": "methoxy", "molecule": "COc1ccc(OC)o1", "product": "COc1[c]cc(OC)o1 + [H]", "bond_dissociation_enthalpy_kj_per_mol": 504.7}
{"substituent": "aminomethyl", "molecule": "COc1ccc(CN)o1", "product": "COc1[c]cc(CN)o1 + [H]", "bond_dissociation_enthalpy_kj_per_mol": 504.7}
{"substituent": "silyl", "molecule": "COc1ccc([SiH3])o1", "product": "COc1[c]cc([SiH3])o1 + [H]", "bond_dissociation_enthalpy_kj_per_mol": 505.0}
{"substituent": "H", "molecule": "2-methoxyfuran (COc1ccco1)", "product": "COc1[c]cco1 + [H]", "bond_dissociation_enthalpy_kj_per_mol": 505.6}
{"substituent": "diazomethyl", "molecule": "COc1ccc(C=[N+]=[N-])o1", "product": "COc1[c]cc(C=[N+]=[N-])o1 + [H]", "bond_dissociation_enthalpy_kj_per_mol": 505.9}
{"substituent": "chloro", "molecule": "COc1ccc(Cl)o1", "product": "COc1[c]cc(Cl)o1 + [H]", "bond_dissociation_enthalpy_kj_per_mol": 506.0}